Relaxed molecules: calculated positions (Å); atoms in the order of the SMILES, hydrogens last

CCCC(=O)C[C@H](O)C(N)=O

atom x y z
C1 1.17 3.55 -0.81
C2 0.52 2.49 0.08
C3 0.05 1.29 -0.72
C4 -0.57 0.20 0.09
O5 -0.59 0.22 1.31
C6 -1.20 -0.95 -0.66
C7 -1.03 -2.26 0.10
O8 -1.74 -2.29 1.32
C9 0.47 -2.54 0.30
N10 0.75 -3.28 1.39
O11 1.30 -2.15 -0.51
H12 2.03 3.14 -1.33
H13 0.47 3.90 -1.56
H14 1.50 4.40 -0.23
H15 -0.33 2.92 0.62
H16 1.22 2.15 0.84
H17 -0.66 1.59 -1.50
H18 0.89 0.82 -1.26
H19 -0.76 -1.03 -1.65
H20 -2.27 -0.75 -0.77
H21 -1.42 -3.08 -0.50
H22 -1.52 -1.45 1.76
H23 1.71 -3.45 1.61
H24 0.03 -3.44 2.07

NCCN(C=O)COc1ccccc1

atom x y z
N1 -1.26 1.24 -1.35
C2 -1.00 -0.03 -2.03
C3 0.46 -0.08 -2.47
N4 1.41 0.12 -1.39
C5 1.95 1.35 -1.17
O6 2.75 1.62 -0.29
C7 1.81 -1.01 -0.59
O8 0.73 -1.63 0.07
C9 0.09 -0.95 1.06
C10 0.56 0.23 1.64
C11 -0.20 0.84 2.64
C12 -1.40 0.29 3.06
C13 -1.86 -0.89 2.48
C14 -1.12 -1.51 1.48
H15 -2.26 1.40 -1.29
H16 -0.92 1.20 -0.40
H17 -1.62 -0.08 -2.92
H18 -1.23 -0.91 -1.42
H19 0.68 -1.03 -2.95
H20 0.62 0.72 -3.20
H21 1.58 2.10 -1.88
H22 2.21 -1.79 -1.24
H23 2.58 -0.66 0.10
H24 1.49 0.68 1.32
H25 0.17 1.75 3.08
H26 -1.97 0.77 3.84
H27 -2.79 -1.33 2.80
H28 -1.46 -2.42 1.01

NC(=O)Nc1ccc(F)cc1

atom x y z
N1 3.14 1.31 -1.10
C2 2.27 0.38 -0.54
O3 2.64 -0.71 -0.18
N4 0.97 0.83 -0.49
C5 -0.16 0.12 -0.04
C6 -1.41 0.68 -0.30
C7 -2.57 0.06 0.13
C8 -2.47 -1.13 0.82
F9 -3.59 -1.74 1.24
C10 -1.24 -1.70 1.09
C11 -0.08 -1.08 0.66
H12 4.10 1.06 -0.96
H13 2.94 2.29 -0.93
H14 0.77 1.68 -0.99
H15 -1.47 1.61 -0.85
H16 -3.54 0.49 -0.07
H17 -1.20 -2.64 1.64
H18 0.88 -1.52 0.86

CC(=O)CC(=O)SCCl

atom x y z
C1 0.01 -2.11 0.47
C2 -1.29 -1.43 0.17
O3 -2.20 -1.97 -0.41
C4 -1.46 0.01 0.66
C5 -0.21 0.83 0.42
O6 0.69 0.94 1.21
S7 -0.16 1.54 -1.21
C8 1.51 2.16 -1.17
Cl9 2.72 0.92 -1.57
H10 0.28 -1.97 1.52
H11 0.80 -1.66 -0.12
H12 -0.07 -3.17 0.23
H13 -2.32 0.44 0.15
H14 -1.63 -0.01 1.73
H15 1.73 2.52 -0.17
H16 1.60 2.96 -1.90